Bond dissociation enthalpy by substituent, calculated (isolated molecules, 298.15 K, ±0.02 eV):

| substituent | molecule | product | bond dissociation enthalpy (eV) |
| --- | --- | --- | --- |
| methoxy | COC(Br)CCN | CO[CH]CCN + [Br] | 3.083 |
| carboxy | NCCC(Br)C(=O)O | NCC[CH]C(=O)O + [Br] | 2.701 |
| methyl | CC(Br)CCN | C[CH]CCN + [Br] | 3.119 |
| methoxycarbonyl | COC(=O)C(Br)CCN | COC(=O)[CH]CCN + [Br] | 2.714 |
| acetamido | CC(=O)NC(Br)CCN | CC(=O)N[CH]CCN + [Br] | 2.847 |
| cyclobutyl | NCCC(Br)C1CCC1 | NCC[CH]C1CCC1 + [Br] | 3.170 |
| H | NCCCBr | [CH2]CCN + [Br] | 3.121 |
| methoxymethyl | COCC(Br)CCN | COC[CH]CCN + [Br] | 3.121 |

| substituent | molecule | product | bond dissociation enthalpy (eV) |
| --- | --- | --- | --- |
| bromo | FC(F)(F)c1cc(Br)[nH]n1 | FC(F)(F)c1[c]c(Br)[nH]n1 + [H] | 5.332 |
| aminomethyl | NCc1cc(C(F)(F)F)n[nH]1 | NCc1[c]c(C(F)(F)F)n[nH]1 + [H] | 5.281 |
| carboxy | O=C(O)c1cc(C(F)(F)F)n[nH]1 | O=C(O)c1[c]c(C(F)(F)F)n[nH]1 + [H] | 5.331 |
| methyl | Cc1cc(C(F)(F)F)n[nH]1 | Cc1[c]c(C(F)(F)F)n[nH]1 + [H] | 5.284 |
| dimethylamino | CN(C)c1cc(C(F)(F)F)n[nH]1 | CN(C)c1[c]c(C(F)(F)F)n[nH]1 + [H] | 5.271 |
| trifluoromethyl | FC(F)(F)c1cc(C(F)(F)F)[nH]n1 | FC(F)(F)c1[c]c(C(F)(F)F)[nH]n1 + [H] | 5.337 |
| fluoro | Fc1cc(C(F)(F)F)n[nH]1 | Fc1[c]c(C(F)(F)F)n[nH]1 + [H] | 5.353 |
| cyano | N#Cc1cc(C(F)(F)F)n[nH]1 | N#Cc1[c]c(C(F)(F)F)n[nH]1 + [H] | 5.347 |

| substituent | molecule | product | bond dissociation enthalpy (eV) |
| --- | --- | --- | --- |
| methylsulfonyl | Cc1cscc1S(C)(=O)=O | Cc1cs[c]c1S(C)(=O)=O + [H] | 5.199 |
| methoxy | COc1cscc1C | COc1[c]scc1C + [H] | 5.132 |
| dimethylamino | Cc1cscc1N(C)C | Cc1cs[c]c1N(C)C + [H] | 5.095 |
| amino | Cc1cscc1N | Cc1cs[c]c1N + [H] | 5.130 |
| mercapto | Cc1cscc1S | Cc1cs[c]c1S + [H] | 5.123 |
| hydroxymethyl | Cc1cscc1CO | Cc1cs[c]c1CO + [H] | 5.096 |
| carbamoyl | Cc1cscc1C(N)=O | Cc1cs[c]c1C(N)=O + [H] | 5.054 |
| chloro | Cc1cscc1Cl | Cc1cs[c]c1Cl + [H] | 5.178 |